Geometry, computed (gas phase, Å, at the energy minimum)

CC(=O)[C@H]1[C@@H]2SCC[C@H]2CCN1C(=O)N[C@H]1NCCCS1, C14H23N3O2S2

44
CC(=O)[C@H]1[C@@H]2SCC[C@H]2CCN1C(=O)N[C@H]1NCCCS1 C14H23N3O2S2
C -1.28 1.12 3.05
C -1.71 1.63 1.71
O -2.05 2.77 1.53
C -1.92 0.59 0.61
C -2.27 1.17 -0.76
S -3.71 2.27 -0.83
C -4.28 1.62 -2.45
C -3.17 0.69 -2.96
C -2.63 0.02 -1.71
C -1.47 -0.95 -1.86
C -1.09 -1.44 -0.46
N -0.79 -0.33 0.43
C 0.46 0.27 0.41
O 0.63 1.39 0.88
N 1.51 -0.47 -0.07
C 2.81 0.19 -0.21
N 3.42 0.58 1.03
C 3.66 -0.51 1.96
C 4.70 -1.47 1.41
C 4.22 -2.13 0.13
S 3.88 -0.91 -1.17
H -0.68 0.21 2.98
H -2.18 0.90 3.64
H -0.72 1.90 3.56
H -2.76 -0.03 0.95
H -1.40 1.71 -1.12
H -5.20 1.06 -2.30
H -4.47 2.45 -3.12
H -3.56 -0.02 -3.68
H -2.38 1.27 -3.44
H -3.46 -0.53 -1.25
H -0.61 -0.45 -2.32
H -1.74 -1.80 -2.49
H -1.95 -1.97 -0.02
H -0.27 -2.15 -0.46
H 1.33 -1.22 -0.71
H 2.70 1.09 -0.82
H 2.81 1.28 1.45
H 2.75 -1.07 2.21
H 4.03 -0.07 2.89
H 5.63 -0.93 1.21
H 4.91 -2.24 2.15
H 3.32 -2.72 0.32
H 4.97 -2.79 -0.30

Rotational constants (GHz): 0.526, 0.150, 0.129

CC(=O)[C@H]1C[C@@](Br)(CO[C@@H]2CCc3cccc(C)c3S2)N1, C16H20BrNO2S

41
CC(=O)[C@H]1C[C@@](Br)(CO[C@@H]2CCc3cccc(C)c3S2)N1 C16H20BrNO2S
C 2.73 1.43 -0.90
C 3.31 1.38 0.49
O 4.46 1.66 0.73
C 2.39 0.99 1.62
C 1.58 2.17 2.24
C 0.39 1.19 2.22
Br 0.26 0.29 4.01
C -0.99 1.62 1.82
O -1.75 0.45 1.62
C -2.69 0.47 0.57
C -3.37 -0.88 0.61
C -2.34 -2.00 0.58
C -1.30 -1.90 -0.51
C -0.51 -3.03 -0.75
C 0.47 -3.03 -1.73
C 0.65 -1.90 -2.52
C -0.11 -0.76 -2.32
C 0.08 0.44 -3.20
C -1.08 -0.76 -1.29
S -1.96 0.76 -1.07
N 1.09 0.40 1.25
H 1.84 2.05 -0.91
H 2.40 0.43 -1.20
H 3.48 1.80 -1.59
H 2.95 0.45 2.38
H 1.44 2.99 1.54
H 1.91 2.53 3.21
H -1.45 2.25 2.59
H -0.90 2.18 0.88
H -3.40 1.29 0.69
H -4.05 -0.95 -0.24
H -3.96 -0.96 1.52
H -2.85 -2.96 0.48
H -1.83 -2.02 1.54
H -0.67 -3.91 -0.14
H 1.07 -3.92 -1.89
H 1.40 -1.91 -3.30
H -0.81 0.63 -3.80
H 0.92 0.29 -3.87
H 0.26 1.34 -2.60
H 0.96 -0.60 1.24

Rotational constants (GHz): 0.288, 0.204, 0.154